Conformers of CO[C@@](O)(CCC#N)c1ccccc1 (computed, gas phase, atoms numbered as in the SMILES, hydrogens last, machine-learned potential, ±0.1 kcal/mol):

conformer: shape, relative energy (kcal/mol)
1: C1-O2-C3-O4 57°; O2-C3-O4-H18 65°; O2-C3-C5-C6 -46°; C3-C5-C6-C7 -60°; O2-C3-C9-C10 -41°, 0.00
2: C1-O2-C3-O4 59°; O2-C3-O4-H18 68°; O2-C3-C5-C6 -174°; C3-C5-C6-C7 77°; O2-C3-C9-C10 138°, 0.68
3: C1-O2-C3-O4 -59°; O2-C3-O4-H18 -68°; O2-C3-C5-C6 56°; C3-C5-C6-C7 -179°; O2-C3-C9-C10 -15°, 1.01
4: C1-O2-C3-O4 54°; O2-C3-O4-H18 65°; O2-C3-C5-C6 58°; C3-C5-C6-C7 -178°; O2-C3-C9-C10 -30°, 1.09
5: C1-O2-C3-O4 61°; O2-C3-O4-H18 53°; O2-C3-C5-C6 -58°; C3-C5-C6-C7 179°; O2-C3-C9-C10 136°, 1.80